Conformers of C[C@@H](CCCl)OC(=O)CC=O, calculated (gas phase, atoms numbered as in the SMILES, hydrogens last, machine-learned potential, ±0.4 kJ/mol)

conformer: shape | energy above the lowest (kJ/mol)
- 1: C1-C2-C3-C4 179°; C2-C3-C4-Cl5 62°; C1-C2-O6-C7 81°; C2-O6-C7-O8 -1°; O6-C7-C9-C10 173° | 0.0
- 2: C1-C2-C3-C4 172°; C2-C3-C4-Cl5 57°; C1-C2-O6-C7 84°; C2-O6-C7-O8 -5°; O6-C7-C9-C10 -60° | 0.3
- 3: C1-C2-C3-C4 177°; C2-C3-C4-Cl5 62°; C1-C2-O6-C7 78°; C2-O6-C7-O8 3°; O6-C7-C9-C10 80° | 0.5
- 4: C1-C2-C3-C4 -177°; C2-C3-C4-Cl5 176°; C1-C2-O6-C7 140°; C2-O6-C7-O8 -1°; O6-C7-C9-C10 -85° | 0.6
- 5: C1-C2-C3-C4 -178°; C2-C3-C4-Cl5 179°; C1-C2-O6-C7 136°; C2-O6-C7-O8 7°; O6-C7-C9-C10 80° | 4.0